Geometry, calculated (gas phase, Å, at the energy minimum)

COC(=O)CC#CCO, C6H8O3:

Rotational constants (GHz): 5.054, 0.597, 0.546

17
C6H8O3
C -0.3218 0.0816 -1.2142
O -1.0633 0.0648 1.0968
H 3.6294 -1.5804 0.4406
H 4.2680 -0.2944 -0.5797
H -3.5852 -0.5678 1.0301
C -1.3183 0.1310 -0.0739
O -2.5584 0.2698 -0.5674
H -0.6379 -0.7046 -1.9003
H -0.4053 1.0192 -1.7652
C 2.1736 -0.3220 -0.3863
H 3.0102 0.2867 1.8514
H -3.4249 1.1951 1.0770
O 3.7772 0.3147 1.2755
C 3.5130 -0.5288 0.1674
C -3.5851 0.3375 0.4295
C 1.0440 -0.1395 -0.7640
H -4.5150 0.4372 -0.1174

COC(=O)CC#CCSC, C7H10O2S:

Rotational constants (GHz): 2.518, 0.464, 0.404

20
C7H10O2S
H -0.4098 -3.4659 -1.7922
H -1.3477 3.2570 1.2742
C 0.4857 -3.6292 -1.1990
H 0.1485 3.4585 2.1833
C -0.1093 0.3085 1.4764
H -1.3079 2.8465 -1.4313
C 0.0111 -1.1411 1.4493
C -0.3016 2.9561 1.3286
C 0.1546 -1.6845 0.0421
H 0.8708 -1.4782 2.0285
H 1.3420 -3.2166 -1.7253
O 0.0996 -1.0474 -0.9745
H 0.6283 -4.6847 -1.0001
H 0.2086 2.8952 -2.3460
S 0.5816 3.5818 -0.1282
C -0.1972 1.5103 1.4610
C -0.2455 2.6124 -1.3993
H -0.0969 1.5482 -1.2293
H -0.8638 -1.6162 1.8959
O 0.3489 -3.0108 0.0861

COCC#CCBr, C5H7BrO:

Rotational constants (GHz): 4.397, 0.559, 0.515

14
C5H7BrO
H -0.9769 1.4601 -0.5075
H -2.1552 1.5894 -1.8330
Br 1.8086 1.1970 2.9803
O -1.2562 -0.2113 -1.7080
C -1.1879 1.1912 -1.5448
H -0.4129 1.6199 -2.1871
H 0.7752 -0.4195 -2.0118
C 0.3317 -0.7378 0.0139
H -0.1511 -1.8875 -1.6750
C -0.0341 -0.8404 -1.4043
C 0.6156 -0.6322 1.1818
C 0.9430 -0.5122 2.5843
H 0.0566 -0.5410 3.2083
H 1.6437 -1.2758 2.9030

COCC#CCC(C)(C)C, C9H16O:

Rotational constants (GHz): 2.610, 0.568, 0.539

26
C9H16O
C 1.1844 1.1437 1.0917
H -0.1128 -1.7089 1.1108
H 1.9886 -1.0419 -1.1031
H -0.8889 2.6889 0.8037
C -1.4308 -0.5718 -1.0136
H -0.1273 -1.6105 -3.1941
H 0.8228 -2.8304 -2.3381
H 0.8322 -2.8867 0.1927
H -0.9399 -2.9212 -2.3358
O -0.0975 2.3889 2.6989
H -0.9309 -2.9799 0.1943
H -0.1632 4.1223 1.5662
C 1.1515 0.4368 0.1134
H -2.2976 -1.2334 -1.0218
H -1.4839 0.0481 -0.1183
C 1.1950 2.0074 2.2790
C -0.1422 -1.3877 -1.0345
H 1.8033 2.8962 2.0762
H 1.6401 1.4771 3.1179
C -0.7430 3.2126 1.7511
C -0.0918 -2.2367 -2.3012
H 1.0418 0.1634 -1.9594
C -0.0836 -2.2932 0.1916
C 1.0756 -0.4435 -1.0511
H -1.7078 3.4804 2.1700
H -1.4943 0.0802 -1.8867

COCC#CCC(F)(F)F, C6H7F3O:

Rotational constants (GHz): 2.948, 0.543, 0.511

17
C6H7F3O
C -0.8708 0.4685 -0.4623
F -2.5957 -2.1638 -2.2668
C 2.5330 0.1750 1.0472
O 2.0527 1.5045 1.0796
C -1.6916 -0.1504 -1.4947
C 0.6867 1.5668 1.4131
F -2.4354 -1.9293 -0.1312
F -0.6671 -2.2696 -1.3119
C -0.1833 0.9726 0.3890
H 2.0173 -0.4147 0.2862
H 0.5022 1.0662 2.3702
H 0.4455 2.6212 1.5292
H -1.2504 -0.0033 -2.4795
H -2.6928 0.2776 -1.5063
H 2.4031 -0.3087 2.0199
C -1.8439 -1.6407 -1.2912
H 3.5904 0.2282 0.8095

CS(=O)(=O)CC#CCBr, C5H7BrO2S:

Rotational constants (GHz): 2.464, 0.338, 0.320

16
C5H7BrO2S
H -0.3820 -1.2971 0.9936
H -1.1832 1.8839 -1.1772
H 3.7014 0.4124 -1.0282
O -1.4717 1.2388 1.5511
H 3.3791 0.7810 0.6811
O -3.2719 0.4480 0.0313
Br 3.3196 -1.6652 0.2739
C 0.5002 0.6688 -0.7476
H -1.7313 -1.8716 -0.0477
S -1.9059 0.4212 0.4609
H -1.2818 0.2305 -1.8066
C -1.4494 -1.2493 0.7969
C 3.0502 0.2153 -0.1837
C 1.6623 0.4703 -0.4971
C -0.9201 0.8437 -0.9822
H -2.0159 -1.5309 1.6814